Reaction enthalpies from bond strengths (calculated, isolated molecules, 298.15 K, bond dissociation enthalpies in kJ/mol, ±2 kJ/mol)

O=C(O)N1CCN(F)CC1 + Cl (hydrogen chloride) -> O=C(O)Cl + FN1CCNCC1: ΔH 93 kJ/mol
  broken: C-N in O=C(O)N1CCN(F)CC1 404, Cl-H in Cl (hydrogen chloride) 431
  formed: C-Cl in O=C(O)Cl 352, N-H in FN1CCNCC1 390